Acidities (calculated, isolated molecules, 298.15 K, ±0.02 eV)

**C=CCC(=O)N(C)CCc1ccccc1**

ion formed: atom, deprotonation enthalpy (eV)
C=C[CH-]C(=O)N(C)CCc1ccccc1: C, 15.532

**C=CCC(=O)N(C)CN(C)C**

C=C[CH-]C(=O)N(C)CN(C)C: C, 15.483

**C=CCC(=O)N(C)COC**

C=C[CH-]C(=O)N(C)COC: C, 15.369

**C=CCC(=O)N(C)COC(C)=O**

C=C[CH-]C(=O)N(C)COC(C)=O: C, 15.275
C=CCC(=O)N(C)COC([CH2-])=O: C, 15.576

**C=CCC(=O)N(C)CS**

C=CCC(=O)N(C)C[S-]: S, 14.804
C=C[CH-]C(=O)N(C)CS: C, 15.420

**C=CCC(=O)N(C)CS(C)(=O)=O**

C=C[CH-]C(=O)N(C)CS(C)(=O)=O: C, 14.974
C=CCC(=O)N(C)[CH-]S(C)(=O)=O: C, 15.446
C=CCC(=O)N(C)CS([CH2-])(=O)=O: C, 15.496

**C=CCC(=O)N(C)CSC**

C=C[CH-]C(=O)N(C)CSC: C, 15.544

**C=CCC(=O)N(C)C[N+](=O)[O-]**

C=CCC(=O)N(C)[CH-][N+](=O)[O-]: C, 14.874
C=C[CH-]C(=O)N(C)C[N+](=O)[O-]: C, 15.058